Calculated heats of reaction (isolated molecules, 298.15 K, machine-learned potential, ±0.04 eV):

reaction: type; heat of reaction (eV); ΔG (eV)
- C#Cc1cccc2cc(C(C)C)[nH]c12 + C → C#Cc1cccc2cc(CC)[nH]c12 + CC: exchange of groups with methane; 0.176; 0.124
- C#Cc1cccc2cc(C(C)C)[nH]c12 + ClCl → C#Cc1cccc2cc(C(C)(C)Cl)[nH]c12 + Cl: chlorination of a saturated carbon; -1.404; -1.351
- C#Cc1cccc2cc(C(C)C)[nH]c12 + ClCl → C#Cc1ccc(Cl)c2cc(C(C)C)[nH]c12 + Cl: chlorination of the aromatic ring; -1.314; -1.292
- C#Cc1cccc2cc(C(C)C)[nH]c12 + ClCl → C#Cc1cccc2cc(C(C)CCl)[nH]c12 + Cl: chlorination of a saturated carbon; -1.251; -1.207
- C#Cc1cccc2cc(C(C)C)[nH]c12 + ClCl → C#Cc1cccc2c(Cl)c(C(C)C)[nH]c12 + Cl: chlorination of the aromatic ring; -1.224; -1.209
- C#Cc1cccc2cc(C(C)C)[nH]c12 + C → C#C + Cc1cccc2cc(C(C)C)[nH]c12: exchange of groups with methane; 0.416; 0.402
- C#Cc1cccc2cc(C(C)C)[nH]c12 + O[N+](=O)[O-] → C#Cc1cccc2c([N+](=O)[O-])c(C(C)C)[nH]c12 + O: nitration of the aromatic ring with nitric acid; -1.383; -1.295
- C#Cc1cccc2cc(C(C)C)[nH]c12 + [H][H] → C=Cc1cccc2cc(C(C)C)[nH]c12: hydrogenation of the C#C bond to C=C; -1.696; -1.302
- C#Cc1cccc2cc(C(F)(F)F)[nH]c12 + O[N+](=O)[O-] → C#Cc1c([N+](=O)[O-])ccc2cc(C(F)(F)F)[nH]c12 + O: nitration of the aromatic ring with nitric acid; -1.099; -1.025
- C#Cc1cccc2cc(C(F)(F)F)[nH]c12 + O[N+](=O)[O-] → C#Cc1cc([N+](=O)[O-])cc2cc(C(F)(F)F)[nH]c12 + O: nitration of the aromatic ring with nitric acid; -1.279; -1.214
- C#Cc1cccc2cc(C(F)(F)F)[nH]c12 + ClCl → C#Cc1ccc(Cl)c2cc(C(F)(F)F)[nH]c12 + Cl: chlorination of the aromatic ring; -1.278; -1.256
- C#Cc1cccc2cc(C(F)(F)F)[nH]c12 + C → C#Cc1cccc2cc(C)[nH]c12 + FC(F)F: exchange of groups with methane; 0.097; 0.011
- C#Cc1cccc2cc(C(F)(F)F)[nH]c12 + ClCl → C#Cc1c(Cl)ccc2cc(C(F)(F)F)[nH]c12 + Cl: chlorination of the aromatic ring; -1.189; -1.163
- C#Cc1cccc2cc(C(F)(F)F)[nH]c12 + [H][H] → C=Cc1cccc2cc(C(F)(F)F)[nH]c12: hydrogenation of the C#C bond to C=C; -1.687; -1.291
- C#Cc1cccc2cc(C(F)(F)F)[nH]c12 + C → C#C + Cc1cccc2cc(C(F)(F)F)[nH]c12: exchange of groups with methane; 0.379; 0.367
- C#Cc1cccc2cc(C(N)=O)[nH]c12 + O[N+](=O)[O-] → C#Cc1cc([N+](=O)[O-])cc2cc(C(N)=O)[nH]c12 + O: nitration of the aromatic ring with nitric acid; -1.340; -1.276
- C#Cc1cccc2cc(C(N)=O)[nH]c12 + O → C#Cc1cccc2cc(C(=O)O)[nH]c12 + N: hydrolysis of the C(=O)-N bond; 0.063; 0.110
- C#Cc1cccc2cc(C(N)=O)[nH]c12 + C → C#Cc1cccc2cc(C)[nH]c12 + NC=O: exchange of groups with methane; 0.422; 0.339
- C#Cc1cccc2cc(C(N)=O)[nH]c12 + O[N+](=O)[O-] → C#Cc1c([N+](=O)[O-])ccc2cc(C(N)=O)[nH]c12 + O: nitration of the aromatic ring with nitric acid; -1.144; -1.063
- C#Cc1cccc2cc(C(N)=O)[nH]c12 + C → C#C + Cc1cccc2cc(C(N)=O)[nH]c12: exchange of groups with methane; 0.364; 0.360
- C#Cc1cccc2cc(C(N)=O)[nH]c12 + ClCl → C#Cc1cc(Cl)cc2cc(C(N)=O)[nH]c12 + Cl: chlorination of the aromatic ring; -1.242; -1.209
- C#Cc1cccc2cc(C3CC3)[nH]c12 + [H][H] → C#Cc1cccc2cc(C(C)C)[nH]c12: opening of the three-membered ring with hydrogen; -1.607; -1.262
- C#Cc1cccc2cc(C3CC3)[nH]c12 + O[N+](=O)[O-] → C#Cc1cc([N+](=O)[O-])cc2cc(C3CC3)[nH]c12 + O: nitration of the aromatic ring with nitric acid; -1.381; -1.318
- C#Cc1cccc2cc(C3CC3)[nH]c12 + [H][H] → C=Cc1cccc2cc(C3CC3)[nH]c12: hydrogenation of the C#C bond to C=C; -1.681; -1.284
- C#Cc1cccc2cc(C3CC3)[nH]c12 + [H][H] → C#Cc1cccc2cc(CCC)[nH]c12: opening of the three-membered ring with hydrogen; -1.558; -1.230
- C#Cc1cccc2cc(C3CC3)[nH]c12 + C → C#C + Cc1cccc2cc(C3CC3)[nH]c12: exchange of groups with methane; 0.411; 0.397
- C#Cc1cccc2cc(C3CC3)[nH]c12 + ClCl → C#Cc1cccc2cc(C3CC3Cl)[nH]c12 + Cl: chlorination of a saturated carbon; -1.220; -1.191
- C#Cc1cccc2cc(C3CC3)[nH]c12 + ClCl → C#Cc1ccc(Cl)c2cc(C3CC3)[nH]c12 + Cl: chlorination of the aromatic ring; -1.301; -1.277
- C#Cc1cccc2cc(C3CC3)[nH]c12 + ClCl → C#Cc1cc(Cl)cc2cc(C3CC3)[nH]c12 + Cl: chlorination of the aromatic ring; -1.247; -1.223
- C#Cc1cccc2cc(CC)[nH]c12 + ClCl → C#Cc1cccc2cc(CCCl)[nH]c12 + Cl: chlorination of a saturated carbon; -1.257; -1.211
- C#Cc1cccc2cc(CC)[nH]c12 + C → C#Cc1cccc2cc(C)[nH]c12 + CC: exchange of groups with methane; 0.100; 0.061
- C#Cc1cccc2cc(CC)[nH]c12 + ClCl → C#Cc1cccc2cc(C(C)Cl)[nH]c12 + Cl: chlorination of a saturated carbon; -1.311; -1.265
- C#Cc1cccc2cc(CC)[nH]c12 + ClCl → C#Cc1cc(Cl)cc2cc(CC)[nH]c12 + Cl: chlorination of the aromatic ring; -1.259; -1.238
- C#Cc1cccc2cc(CC)[nH]c12 + ClCl → C#Cc1cccc2c(Cl)c(CC)[nH]c12 + Cl: chlorination of the aromatic ring; -1.222; -1.206
- C#Cc1cccc2cc(CC)[nH]c12 + O[N+](=O)[O-] → C#Cc1ccc([N+](=O)[O-])c2cc(CC)[nH]c12 + O: nitration of the aromatic ring with nitric acid; -1.358; -1.292
- C#Cc1cccc2cc(CC)[nH]c12 + O[N+](=O)[O-] → C#Cc1cc([N+](=O)[O-])cc2cc(CC)[nH]c12 + O: nitration of the aromatic ring with nitric acid; -1.390; -1.323
- C#Cc1cccc2cc(CC)[nH]c12 + [H][H] → C=Cc1cccc2cc(CC)[nH]c12: hydrogenation of the C#C bond to C=C; -1.700; -1.304
- C#Cc1cccc2cc(CO)[nH]c12 + O[N+](=O)[O-] → C#Cc1cc([N+](=O)[O-])cc2cc(CO)[nH]c12 + O: nitration of the aromatic ring with nitric acid; -1.363; -1.298
- C#Cc1cccc2cc(CO)[nH]c12 + [H][H] → C=Cc1cccc2cc(CO)[nH]c12: hydrogenation of the C#C bond to C=C; -1.701; -1.309
- C#Cc1cccc2cc(CO)[nH]c12 + C → C#C + Cc1cccc2cc(CO)[nH]c12: exchange of groups with methane; 0.439; 0.424
- C#Cc1cccc2cc(CO)[nH]c12 → C#Cc1cccc2cc(C=O)[nH]c12 + [H][H]: loss of hydrogen from the alcohol; 0.567; 0.210
- C#Cc1cccc2cc(CO)[nH]c12 + C → C#Cc1cccc2cc(C)[nH]c12 + CO: exchange of groups with methane; 0.210; 0.118
- C#Cc1cccc2cc(CO)[nH]c12 + ClCl → C#Cc1c(Cl)ccc2cc(CO)[nH]c12 + Cl: chlorination of the aromatic ring; -1.233; -1.210
- C#Cc1cccc2cc(CO)[nH]c12 + ClCl → C#Cc1ccc(Cl)c2cc(CO)[nH]c12 + Cl: chlorination of the aromatic ring; -1.306; -1.284
- C#Cc1cccc2cc(CO)[nH]c12 + O[N+](=O)[O-] → C#Cc1cccc2c([N+](=O)[O-])c(CO)[nH]c12 + O: nitration of the aromatic ring with nitric acid; -1.411; -1.337
- C#Cc1cccc2cc(Cc3ccccc3)[nH]c12 + O[N+](=O)[O-] → C#Cc1ccc([N+](=O)[O-])c2cc(Cc3ccccc3)[nH]c12 + O: nitration of the aromatic ring with nitric acid; -1.363; -1.293
- C#Cc1cccc2cc(Cc3ccccc3)[nH]c12 + ClCl → C#Cc1ccc(Cl)c2cc(Cc3ccccc3)[nH]c12 + Cl: chlorination of the aromatic ring; -1.313; -1.289
- C#Cc1cccc2cc(Cc3ccccc3)[nH]c12 + O[N+](=O)[O-] → C#Cc1cc([N+](=O)[O-])cc2cc(Cc3ccccc3)[nH]c12 + O: nitration of the aromatic ring with nitric acid; -1.382; -1.311
- C#Cc1cccc2cc(Cc3ccccc3)[nH]c12 + ClCl → C#Cc1c(Cl)ccc2cc(Cc3ccccc3)[nH]c12 + Cl: chlorination of the aromatic ring; -1.238; -1.211
- C#Cc1cccc2cc(Cc3ccccc3)[nH]c12 + C → C#C + Cc1cccc2cc(Cc3ccccc3)[nH]c12: exchange of groups with methane; 0.403; 0.386
- C#Cc1cccc2cc(Cc3ccccc3)[nH]c12 + [H][H] → C=Cc1cccc2cc(Cc3ccccc3)[nH]c12: hydrogenation of the C#C bond to C=C; -1.705; -1.313
- C#Cc1cccc2cc(Cc3ccccc3)[nH]c12 + ClCl → C#Cc1cccc2cc(C(Cl)c3ccccc3)[nH]c12 + Cl: chlorination of a saturated carbon; -1.221; -1.197
- C#Cc1cccc2cc(Cc3ccccc3)[nH]c12 + C → C#Cc1cccc2cc(C)[nH]c12 + Cc1ccccc1: exchange of groups with methane; 0.131; -0.032
- C#Cc1cccc2cc(F)[nH]c12 + ClCl → C#Cc1cccc2c(Cl)c(F)[nH]c12 + Cl: chlorination of the aromatic ring; -1.092; -1.080
- C#Cc1cccc2cc(F)[nH]c12 + O[N+](=O)[O-] → C#Cc1c([N+](=O)[O-])ccc2cc(F)[nH]c12 + O: nitration of the aromatic ring with nitric acid; -1.169; -1.101
- C#Cc1cccc2cc(F)[nH]c12 + O[N+](=O)[O-] → C#Cc1ccc([N+](=O)[O-])c2cc(F)[nH]c12 + O: nitration of the aromatic ring with nitric acid; -1.320; -1.255
- C#Cc1cccc2cc(F)[nH]c12 + [H][H] → C=Cc1cccc2cc(F)[nH]c12: hydrogenation of the C#C bond to C=C; -1.707; -1.311
- C#Cc1cccc2cc(F)[nH]c12 + ClCl → C#Cc1ccc(Cl)c2cc(F)[nH]c12 + Cl: chlorination of the aromatic ring; -1.291; -1.270
- C#Cc1cccc2cc(F)[nH]c12 + C → C#C + Cc1cccc2cc(F)[nH]c12: exchange of groups with methane; 0.394; 0.378
- C#Cc1cccc2cc(N(C)C)[nH]c12 + ClCl → C#Cc1cccc2c(Cl)c(N(C)C)[nH]c12 + Cl: chlorination of the aromatic ring; -1.102; -1.084
- C#Cc1cccc2cc(N(C)C)[nH]c12 + ClCl → C#Cc1cccc2cc(N(C)CCl)[nH]c12 + Cl: chlorination of a saturated carbon; -1.390; -1.360
- C#Cc1cccc2cc(N(C)C)[nH]c12 + O[N+](=O)[O-] → C#Cc1ccc([N+](=O)[O-])c2cc(N(C)C)[nH]c12 + O: nitration of the aromatic ring with nitric acid; -1.398; -1.344
- C#Cc1cccc2cc(N(C)C)[nH]c12 + [H][H] → C=Cc1cccc2cc(N(C)C)[nH]c12: hydrogenation of the C#C bond to C=C; -1.684; -1.294
- C#Cc1cccc2cc(N(C)C)[nH]c12 + ClCl → C#Cc1cc(Cl)cc2cc(N(C)C)[nH]c12 + Cl: chlorination of the aromatic ring; -1.266; -1.249
- C#Cc1cccc2cc(N(C)C)[nH]c12 + O[N+](=O)[O-] → C#Cc1cc([N+](=O)[O-])cc2cc(N(C)C)[nH]c12 + O: nitration of the aromatic ring with nitric acid; -1.396; -1.337
- C#Cc1cccc2cc(N(C)C)[nH]c12 + C → C#C + Cc1cccc2cc(N(C)C)[nH]c12: exchange of groups with methane; 0.419; 0.407
- C#Cc1cccc2cc(N)[nH]c12 + O[N+](=O)[O-] → C#Cc1ccc([N+](=O)[O-])c2cc(N)[nH]c12 + O: nitration of the aromatic ring with nitric acid; -1.392; -1.327
- C#Cc1cccc2cc(N)[nH]c12 + C → C#C + Cc1cccc2cc(N)[nH]c12: exchange of groups with methane; 0.414; 0.402
- C#Cc1cccc2cc(N)[nH]c12 + [H][H] → C=Cc1cccc2cc(N)[nH]c12: hydrogenation of the C#C bond to C=C; -1.685; -1.298
- C#Cc1cccc2cc(N)[nH]c12 + ClCl → C#Cc1cccc2c(Cl)c(N)[nH]c12 + Cl: chlorination of the aromatic ring; -1.237; -1.221
- C#Cc1cccc2cc(N)[nH]c12 + ClCl → C#Cc1ccc(Cl)c2cc(N)[nH]c12 + Cl: chlorination of the aromatic ring; -1.318; -1.298
- C#Cc1cccc2cc(N)[nH]c12 + O[N+](=O)[O-] → C#Cc1c([N+](=O)[O-])ccc2cc(N)[nH]c12 + O: nitration of the aromatic ring with nitric acid; -1.223; -1.156
- C#Cc1cccc2cc(NC(C)=O)[nH]c12 + C → C#C + CC(=O)Nc1cc2cccc(C)c2[nH]1: exchange of groups with methane; 0.376; 0.365
- C#Cc1cccc2cc(NC(C)=O)[nH]c12 + O[N+](=O)[O-] → C#Cc1cc([N+](=O)[O-])cc2cc(NC(C)=O)[nH]c12 + O: nitration of the aromatic ring with nitric acid; -1.383; -1.315
- C#Cc1cccc2cc(NC(C)=O)[nH]c12 + [H][H] → C=Cc1cccc2cc(NC(C)=O)[nH]c12: hydrogenation of the C#C bond to C=C; -1.722; -1.329
- C#Cc1cccc2cc(NC(C)=O)[nH]c12 + ClCl → C#Cc1cccc2cc(NC(=O)CCl)[nH]c12 + Cl: chlorination of a saturated carbon; -1.147; -1.092
- C#Cc1cccc2cc(NC(C)=O)[nH]c12 + ClCl → C#Cc1cccc2c(Cl)c(NC(C)=O)[nH]c12 + Cl: chlorination of the aromatic ring; -1.243; -1.227
- C#Cc1cccc2cc(NC(C)=O)[nH]c12 + O → C#Cc1cccc2cc(N)[nH]c12 + CC(=O)O: hydrolysis of the C(=O)-N bond; 0.208; 0.135
- C#Cc1cccc2cc(NC(C)=O)[nH]c12 + O[N+](=O)[O-] → C#Cc1c([N+](=O)[O-])ccc2cc(NC(C)=O)[nH]c12 + O: nitration of the aromatic ring with nitric acid; -1.204; -1.131
- C#Cc1cccc2cc(NC(C)=O)[nH]c12 + ClCl → C#Cc1c(Cl)ccc2cc(NC(C)=O)[nH]c12 + Cl: chlorination of the aromatic ring; -1.234; -1.210
- C#Cc1cccc2cc(OC(C)=O)[nH]c12 + O[N+](=O)[O-] → C#Cc1cccc2c([N+](=O)[O-])c(OC(C)=O)[nH]c12 + O: nitration of the aromatic ring with nitric acid; -1.241; -1.176
- C#Cc1cccc2cc(OC(C)=O)[nH]c12 + ClCl → C#Cc1cccc2cc(OC(=O)CCl)[nH]c12 + Cl: chlorination of a saturated carbon; -0.957; -0.919
- C#Cc1cccc2cc(OC(C)=O)[nH]c12 + O → C#Cc1cccc2cc(O)[nH]c12 + CC(=O)O: hydrolysis of the C(=O)-O bond; -0.077; -0.149
- C#Cc1cccc2cc(OC(C)=O)[nH]c12 + [H][H] → C=Cc1cccc2cc(OC(C)=O)[nH]c12: hydrogenation of the C#C bond to C=C; -1.718; -1.325
- C#Cc1cccc2cc(OC(C)=O)[nH]c12 + ClCl → C#Cc1c(Cl)ccc2cc(OC(C)=O)[nH]c12 + Cl: chlorination of the aromatic ring; -1.230; -1.204
- C#Cc1cccc2cc(OC(C)=O)[nH]c12 + O[N+](=O)[O-] → C#Cc1ccc([N+](=O)[O-])c2cc(OC(C)=O)[nH]c12 + O: nitration of the aromatic ring with nitric acid; -1.359; -1.291
- C#Cc1cccc2cc(OC(C)=O)[nH]c12 + ClCl → C#Cc1ccc(Cl)c2cc(OC(C)=O)[nH]c12 + Cl: chlorination of the aromatic ring; -1.306; -1.284
- C#Cc1cccc2cc(OC(C)=O)[nH]c12 + C → C#Cc1cccc2cc(OC=O)[nH]c12 + CC: exchange of groups with methane; 0.462; 0.452